Acidities (calculated, gas phase, 298.15 K, ±0.5 kcal/mol)

C#CNC(=S)Nc1ccc(C#N)cc1:

| ion formed | atom | deprotonation enthalpy (kcal/mol) |
| --- | --- | --- |
| C#C[N-]C(=S)Nc1ccc(C#N)cc1 | N | 318.4 |
| C#CNC(=S)[N-]c1ccc(C#N)cc1 | N | 322.7 |
| [C-]#CNC(=S)Nc1ccc(C#N)cc1 | C | 347.6 |

C[N+]([O-])=CCC#N:

| ion formed | atom | deprotonation enthalpy (kcal/mol) |
| --- | --- | --- |
| C[N+]([O-])=C[CH-]C#N | C | 340.6 |